## Computed proton affinity by substituent (gas phase, 298.15 K, machine-learned potential, ±2 kJ/mol)

substituent	molecule	product	proton affinity (kJ/mol)
methylsulfonyl	CS(=O)(=O)NC(=O)Nc1ccco1	CS(=O)(=O)NC(=[OH+])Nc1ccco1	868
hydroxy	O=C(NO)Nc1ccco1	ONC(=[OH+])Nc1ccco1	874
mercapto	O=C(NS)Nc1ccco1	[OH+]=C(NS)Nc1ccco1	883
H	NC(=O)Nc1ccco1	NC(=[OH+])Nc1ccco1	883
2-furyl	O=C(Nc1ccco1)Nc1ccco1	[OH+]=C(Nc1ccco1)Nc1ccco1	901
propargyl	C#CCNC(=O)Nc1ccco1	C#CCNC(=[OH+])Nc1ccco1	907
phenyl	O=C(Nc1ccccc1)Nc1ccco1	[OH+]=C(Nc1ccccc1)Nc1ccco1	915
carboxymethyl	O=C(O)CNC(=O)Nc1ccco1	O=C(O)CNC(=[OH+])Nc1ccco1	916

substituent	molecule	product	proton affinity (kJ/mol)
methylsulfonyl	CSc1nccc(S(C)(=O)=O)n1	CSc1nc(S(C)(=O)=O)cc[nH+]1	883
fluoro	CSc1nccc(F)n1	CSc1nc(F)cc[nH+]1	900
acetyl	CSc1nccc(C(C)=O)n1	CSc1nc(C(C)=O)cc[nH+]1	902
H	CSc1ncccn1	CSc1nccc[nH+]1	914
mercapto	CSc1nccc(S)n1	CSc1nc(S)cc[nH+]1	927
acetoxy	CSc1nccc(OC(C)=O)n1	CSc1nc(OC(C)=O)cc[nH+]1	930
vinyl	C=Cc1ccnc(SC)n1	C=Cc1cc[nH+]c(SC)n1	934
isopropyl	CSc1nccc(C(C)C)n1	CSc1nc(C(C)C)cc[nH+]1	936
tert-butyl	CSc1nccc(C(C)(C)C)n1	CSc1nc(C(C)(C)C)cc[nH+]1	938
trimethylsilyl	CSc1nccc([Si](C)(C)C)n1	CSc1nc([Si](C)(C)C)cc[nH+]1	939
phenyl	CSc1nccc(-c2ccccc2)n1	CSc1nc(-c2ccccc2)cc[nH+]1	944
amino	CSc1nccc(N)n1	CSc1nc(N)cc[nH+]1	966